Computed heats of reaction (gas phase, 298.15 K, ±3 kJ/mol)

| reaction | type | ΔH (kJ/mol) |
| --- | --- | --- |
| N#CCCc1ccc([N+](=O)[O-])cc1 + O[N+](=O)[O-] -> N#CCCc1ccc([N+](=O)[O-])cc1[N+](=O)[O-] + O | nitration of the aromatic ring with nitric acid | -109 |
| N#CCCc1ccc([N+](=O)[O-])cc1 + O[N+](=O)[O-] -> N#CCCc1ccc([N+](=O)[O-])c([N+](=O)[O-])c1 + O | nitration of the aromatic ring with nitric acid | -79 |
| N#CCCc1ccc([N+](=O)[O-])cc1 + C -> CCC#N + Cc1ccc([N+](=O)[O-])cc1 | exchange of groups with methane | 6 |
| N#CCCc1ccc([N+](=O)[O-])cc1 + ClCl -> N#CCC(Cl)c1ccc([N+](=O)[O-])cc1 + Cl | chlorination of a saturated carbon | -114 |
| N#CCCc1ccc([N+](=O)[O-])cc1 + ClCl -> N#CCCc1ccc([N+](=O)[O-])cc1Cl + Cl | chlorination of the aromatic ring | -120 |
| N#CCCc1ccc([N+](=O)[O-])cc1 + ClCl -> N#CCCc1ccc([N+](=O)[O-])c(Cl)c1 + Cl | chlorination of the aromatic ring | -93 |
| N#CCCc1ccc([N+](=O)[O-])cc1 + C -> CC#N + CCc1ccc([N+](=O)[O-])cc1 | exchange of groups with methane | 4 |
| N#CCCc1ccc([N+](=O)[O-])cc1 + O -> NC(=O)CCc1ccc([N+](=O)[O-])cc1 | addition of water to the C≡N bond | -79 |
| N#Cc1ccc(C(C#N)CCCl)cc1 + O[N+](=O)[O-] -> N#Cc1ccc(C(C#N)CCCl)cc1[N+](=O)[O-] + O | nitration of the aromatic ring with nitric acid | -94 |
| N#Cc1ccc(C(C#N)CCCl)cc1 + O -> N#Cc1ccc(C(CCCl)C(N)=O)cc1 | addition of water to the C≡N bond | -83 |
| N#Cc1ccc(C(C#N)CCCl)cc1 + O -> N#CC(CCCl)c1ccc(C(N)=O)cc1 | addition of water to the C≡N bond | -76 |
| N#Cc1ccc(C(C#N)CCCl)cc1 + ClCl -> N#Cc1ccc(C(C#N)CCCl)c(Cl)c1 + Cl | chlorination of the aromatic ring | -111 |
| N#Cc1ccc(C(C#N)CCCl)cc1 + ClCl -> N#Cc1ccc(C(C#N)CC(Cl)Cl)cc1 + Cl | chlorination of a saturated carbon | -109 |
| N#Cc1ccc(C(C#N)CCCl)cc1 + C -> CC(C#N)c1ccc(C#N)cc1 + CCCl | exchange of groups with methane | 13 |
| N#Cc1ccc(C(C#N)CCCl)cc1 + O -> N#Cc1ccc(C(C#N)CCO)cc1 + Cl | exchange of chlorine for hydroxyl | 22 |
| N#Cc1ccc(C(C#N)CCCl)cc1 + C -> CCC(C#N)c1ccc(C#N)cc1 + CCl | exchange of groups with methane | 17 |
| C#CC(CBr)C(=O)NCC(N)=O + C -> C#CC + NC(=O)CNC(=O)CCBr | exchange of groups with methane | 7 |
| C#CC(CBr)C(=O)NCC(N)=O + O -> C#CC(CBr)C(=O)O + NCC(N)=O | hydrolysis of the C(=O)-N bond | 39 |
| C#CC(CBr)C(=O)NCC(N)=O + C -> C#CC(C)C(=O)NCC(N)=O + CBr | exchange of groups with methane | 11 |
| C#CC(CBr)C(=O)NCC(N)=O + O -> C#CC(CBr)C(=O)NCC(=O)O + N | hydrolysis of the C(=O)-N bond | 10 |
| C#CC(CBr)C(=O)NCC(N)=O + ClCl -> C#CC(Cl)(CBr)C(=O)NCC(N)=O + Cl | chlorination of a saturated carbon | -102 |
| C#CC(CBr)C(=O)NCC(N)=O + N -> C#CC(CN)C(=O)NCC(N)=O + Br | exchange of bromine for amino | 11 |
| C#CC(CBr)C(=O)NCC(N)=O + ClCl -> C#CC(C(=O)NCC(N)=O)C(Cl)Br + Cl | chlorination of a saturated carbon | -107 |
| C#CC(CBr)C(=O)NCC(N)=O + Cl -> C#CC(CCl)C(=O)NCC(N)=O + Br | exchange of bromine for chlorine | 8 |
| C#CC(CC(=O)O)C(=O)NC + O -> C#CC(CC(=O)O)C(=O)O + CN | hydrolysis of the C(=O)-N bond | 46 |
| C#CC(CC(=O)O)C(=O)NC + ClCl -> C#CC(C(=O)NC)C(Cl)C(=O)O + Cl | chlorination of a saturated carbon | -100 |
| C#CC(CC(=O)O)C(=O)NC -> C#CC(C)C(=O)NC + O=C=O | loss of carbon dioxide | -28 |
| C#CC(CC(=O)O)C(=O)NC + C -> C#C + CNC(=O)C(C)CC(=O)O | exchange of groups with methane | 22 |
| C#CC(CC(=O)O)C(=O)NC + CO -> C#CC(CC(=O)OC)C(=O)NC + O | esterification with methanol | -21 |
| C#CC(CC(=O)O)C(=O)NC + CN -> C#CC(CC(=O)NC)C(=O)NC + O | condensation of the acid with methylamine | -30 |
| C#CC(CC(=O)O)C(=O)NC + C -> C#CC(C)CC(=O)O + CNC=O | exchange of groups with methane | 37 |
| C#CC(CC(=O)O)C(=O)NC + ClCl -> C#CC(CC(=O)O)C(=O)NCCl + Cl | chlorination of a saturated carbon | -121 |
| C#CC(CC(C)=O)C(=O)NCC(F)(F)F + CO -> C#CC(CC(C)(O)OC)C(=O)NCC(F)(F)F | addition of methanol to the carbonyl group | -38 |
| C#CC(CC(C)=O)C(=O)NCC(F)(F)F + O -> C#CC(CC(C)(O)O)C(=O)NCC(F)(F)F | hydration of the carbonyl group | -29 |
| C#CC(CC(C)=O)C(=O)NCC(F)(F)F + C -> C#CC(CC)C(=O)NCC(F)(F)F + CC=O | exchange of groups with methane | 41 |
| C#CC(CC(C)=O)C(=O)NCC(F)(F)F + [H][H] -> C#CC(CC(C)O)C(=O)NCC(F)(F)F | hydrogenation of the C=O bond | -55 |
| C#CC(CC(C)=O)C(=O)NCC(F)(F)F + C#N -> C#CC(CC(C)(O)C#N)C(=O)NCC(F)(F)F | addition of hydrogen cyanide to the carbonyl group | -49 |
| C#CC(CC(C)=O)C(=O)NCC(F)(F)F + C -> C#C + CC(=O)CC(C)C(=O)NCC(F)(F)F | exchange of groups with methane | 18 |
| C#CC(CC(C)=O)C(=O)NCC(F)(F)F + NO -> C#CC(CC(C)=NO)C(=O)NCC(F)(F)F + O | oxime formation | -35 |
| C#CC(CC(C)=O)C(=O)NCC(F)(F)F + [H][H] -> C=CC(CC(C)=O)C(=O)NCC(F)(F)F | hydrogenation of the C#C bond to C=C | -174 |
| C#CC(CCO)C(=O)NCC(C)=O + NO -> C#CC(CCO)C(=O)NCC(C)=NO + O | oxime formation | -40 |
| C#CC(CCO)C(=O)NCC(C)=O + ClCl -> C#CC(CC(O)Cl)C(=O)NCC(C)=O + Cl | chlorination of a saturated carbon | -147 |
| C#CC(CCO)C(=O)NCC(C)=O + C#N -> C#CC(CCO)C(=O)NCC(C)(O)C#N | addition of hydrogen cyanide to the carbonyl group | -54 |
| C#CC(CCO)C(=O)NCC(C)=O -> C#CC(CC=O)C(=O)NCC(C)=O + [H][H] | loss of hydrogen from the alcohol | 74 |
| C#CC(CCO)C(=O)NCC(C)=O + C -> C#C + CC(=O)CNC(=O)C(C)CCO | exchange of groups with methane | 29 |
| C#CC(CCO)C(=O)NCC(C)=O + [H][H] -> C#CC(CCO)C(=O)NCC(C)O | hydrogenation of the C=O bond | -55 |
| C#CC(CCO)C(=O)NCC(C)=O + O -> C#CC(CCO)C(=O)O + CC(=O)CN | hydrolysis of the C(=O)-N bond | 43 |
| C#CC(CCO)C(=O)NCC(C)=O + ClCl -> C#CC(CCO)C(=O)NCC(=O)CCl + Cl | chlorination of a saturated carbon | -109 |
| C#CC(COC(C)=O)C(=O)NCC(N)=O + [H][H] -> C=CC(COC(C)=O)C(=O)NCC(N)=O | hydrogenation of the C#C bond to C=C | -178 |
| C#CC(COC(C)=O)C(=O)NCC(N)=O + O -> C#CC(CO)C(=O)NCC(N)=O + CC(=O)O | hydrolysis of the C(=O)-O bond | 3 |
| C#CC(COC(C)=O)C(=O)NCC(N)=O + ClCl -> C#CC(COC(=O)CCl)C(=O)NCC(N)=O + Cl | chlorination of a saturated carbon | -99 |
| C#CC(COC(C)=O)C(=O)NCC(N)=O + O -> C#CC(COC(C)=O)C(=O)O + NCC(N)=O | hydrolysis of the C(=O)-N bond | 37 |
| C#CC(COC(C)=O)C(=O)NCC(N)=O + C -> C#CC(C)C(=O)NCC(N)=O + COC(C)=O | exchange of groups with methane | 15 |
| C#CC(COC(C)=O)C(=O)NCC(N)=O + ClCl -> C#CC(C(=O)NCC(N)=O)C(Cl)OC(C)=O + Cl | chlorination of a saturated carbon | -117 |
| C#CC(COC(C)=O)C(=O)NCC(N)=O + O -> C#CC(COC(C)=O)C(=O)NCC(=O)O + N | hydrolysis of the C(=O)-N bond | 9 |
| C#CC(Cc1ccccc1)C(=O)NCCO + [H][H] -> C=CC(Cc1ccccc1)C(=O)NCCO | hydrogenation of the C#C bond to C=C | -167 |
| C#CC(Cc1ccccc1)C(=O)NCCO + ClCl -> C#CC(Cc1ccccc1Cl)C(=O)NCCO + Cl | chlorination of the aromatic ring | -125 |
| C#CC(Cc1ccccc1)C(=O)NCCO + ClCl -> C#CC(Cc1ccccc1)C(=O)NC(Cl)CO + Cl | chlorination of a saturated carbon | -127 |
| C#CC(Cc1ccccc1)C(=O)NCCO + C -> C#CC(Cc1ccccc1)C(=O)NCC + CO | exchange of groups with methane | 29 |
| C#CC(Cc1ccccc1)C(=O)NCCO + O -> C#CC(Cc1ccccc1)C(=O)O + NCCO | hydrolysis of the C(=O)-N bond | 43 |
| C#CC(Cc1ccccc1)C(=O)NCCO + O[N+](=O)[O-] -> C#CC(Cc1cccc([N+](=O)[O-])c1)C(=O)NCCO + O | nitration of the aromatic ring with nitric acid | -128 |
| C#CC(Cc1ccccc1)C(=O)NCCO + O[N+](=O)[O-] -> C#CC(Cc1ccc([N+](=O)[O-])cc1)C(=O)NCCO + O | nitration of the aromatic ring with nitric acid | -123 |
| C#CC(Cc1ccccc1)C(=O)NCCO + C -> C#CCCc1ccccc1 + CC(=O)NCCO | exchange of groups with methane | 21 |